Proton affinity by substituent (computed, isolated molecules, 298.15 K, from a machine-learned potential, ±2 kJ/mol)

| substituent | molecule | product | proton affinity (kJ/mol) |
| --- | --- | --- | --- |
| dimethylamino | CN(C)c1nccc(C(C)(C)C)n1 | CN(C)c1nc(C(C)(C)C)cc[nH+]1 | 966 |
| carboxy | CC(C)(C)c1ccnc(C(=O)O)n1 | CC(C)(C)c1cc[nH+]c(C(=O)O)n1 | 915 |
| methyl | Cc1nccc(C(C)(C)C)n1 | Cc1nc(C(C)(C)C)cc[nH+]1 | 938 |
| formyl | CC(C)(C)c1ccnc(C=O)n1 | CC(C)(C)c1cc[nH+]c(C=O)n1 | 919 |
| bromo | CC(C)(C)c1ccnc(Br)n1 | CC(C)(C)c1cc[nH+]c(Br)n1 | 904 |